Calculated reaction energies (gas phase, 298.15 K, from a machine-learned potential, ±3 kJ/mol)

reaction: ΔH (kJ/mol) | Gibbs energy of reaction (kJ/mol)
CP(C)C1COC(=O)C1 + ClCl -> CP(C)C1COC(=O)C1Cl + Cl: -106.6 | -103.2
CP(C)C1COC(=O)C1 + ClCl -> CP(C)C1(Cl)COC(=O)C1 + Cl: -125.3 | -121.0
CCOC1CCNN1 + ClCl -> CCOC1NNCC1Cl + Cl: -107.0 | -104.6
CCOC1CCNN1 + ClCl -> CCOC1(Cl)CCNN1 + Cl: -140.5 | -137.1
C#CCC=CNC(C=C)SC + Br -> C#CCC=CNC(CCBr)SC: -70.3 | -24.8
C#CCC=CNC(C=C)SC + C=CC=C -> C#CCC=CNC(SC)C1CC=CCC1: -160.9 | -96.4
CC(C)(C)CC(=O)C=C[Si](C)(C)C + O -> CC(C)(C)CC(=O)CC(O)[Si](C)(C)C: -28.7 | 19.6
CC(C)(C)CC(=O)C=C[Si](C)(C)C + C -> C=C[Si](C)(C)C + CC(=O)CC(C)(C)C: 24.3 | 10.3
CC#CC(CSC)OC(C)=O + ClCl -> CSCC(C#CCCl)OC(C)=O + Cl: -98.4 | -94.0
CC#CC(CSC)OC(C)=O + O -> CC#CC(O)CSC + CC(=O)O: 12.0 | 4.6
CN(C)PCCl + ClCl -> CN(CCl)PCCl + Cl: -134.8 | -133.5
CN(C)PCCl + ClCl -> CN(C)PC(Cl)Cl + Cl: -113.6 | -111.3